# Computed bonds broken and formed (gas phase, 298.15 K, bond dissociation enthalpies in kJ/mol, machine-learned potential, ±2 kJ/mol)

COC(CO)CCC#N + N → N#CN + CCC(CO)OC: ΔH 41.2 kJ/mol
  broken: C-C in COC(CO)CCC#N 504.0, N-H in N 448.6
  formed: C-N in N#CN 489.3, C-H in CCC(CO)OC 422.1